Relaxed molecules: calculated positions (Å); atoms in the order of the SMILES, hydrogens last

atom x y z
C1 1.099 3.605 -0.112
O2 0.376 2.397 -0.117
C3 0.887 1.489 -1.074
C4 0.050 0.234 -1.050
C5 0.093 -0.411 0.318
N6 -0.410 -1.825 0.292
C7 -1.852 -1.858 -0.060
C8 -0.232 -2.405 1.645
O9 0.298 -2.570 -0.609
H10 0.662 4.245 0.647
H11 1.039 4.103 -1.084
H12 2.154 3.432 0.126
H13 1.933 1.255 -0.840
H14 0.864 1.944 -2.070
H15 -0.972 0.490 -1.332
H16 0.442 -0.489 -1.765
H17 1.126 -0.497 0.652
H18 -0.479 0.152 1.055
H19 -1.946 -1.507 -1.079
H20 -2.428 -1.238 0.627
H21 -2.163 -2.896 -0.008
H22 0.831 -2.393 1.855
H23 -0.584 -3.429 1.600
H24 -0.785 -1.827 2.387

Bonds of each atom but hydrogen, with their lengths:
C1: O2 1.408, H10 1.085, H11 1.094, H12 1.095
O2: C1 1.408, C3 1.415
C3: O2 1.415, C4 1.509, H13 1.097, H14 1.095
C4: C3 1.509, C5 1.513, H15 1.091, H16 1.090
C5: C4 1.513, N6 1.501, H17 1.089, H18 1.090
N6: C5 1.501, C7 1.485, C8 1.483, O9 1.367
C7: N6 1.485, H19 1.082, H20 1.090, H21 1.085
C8: N6 1.483, H22 1.084, H23 1.084, H24 1.091
O9: N6 1.367

SMILES: COCCC[N+](C)(C)[O-]


atom x y z
O1 1.546 -0.910 -0.683
C2 1.198 -0.280 0.289
C3 1.035 1.219 0.312
C4 1.025 1.795 -1.071
C5 -0.230 1.982 -1.787
O6 0.442 3.095 -1.181
N7 1.082 -0.891 1.550
C8 0.035 -1.484 1.945
C9 -1.255 -1.589 1.210
C10 -1.302 -2.089 -0.174
O11 -1.430 -0.697 0.117
H12 1.853 1.640 0.901
H13 0.108 1.473 0.826
H14 1.928 1.660 -1.653
H15 -0.231 1.988 -2.870
H16 -1.153 1.687 -1.305
H17 0.062 -1.959 2.923
H18 -2.131 -1.719 1.834
H19 -2.210 -2.562 -0.522
H20 -0.372 -2.360 -0.656

Bonds of each atom but hydrogen, with their lengths:
O1: C2 1.209
C2: O1 1.209, C3 1.508, N7 1.406
C3: C2 1.508, C4 1.498, H12 1.092, H13 1.090
C4: C3 1.498, C5 1.457, O6 1.429, H14 1.083
C5: C4 1.457, O6 1.434, H15 1.083, H16 1.082
O6: C4 1.429, C5 1.434
N7: C2 1.406, C8 1.266
C8: N7 1.266, C9 1.488, H17 1.088
C9: C8 1.488, C10 1.472, O11 1.422, H18 1.083
C10: C9 1.472, O11 1.428, H19 1.081, H20 1.082
O11: C9 1.422, C10 1.428

Double bonds: O1=C2, N7=C8

N7=C8 Z: C2 and C9 on the same side

SMILES: O=C(C[C@H]1CO1)/N=C\[C@@H]1CO1


atom x y z
O1 2.331 1.346 -2.744
C2 1.614 0.458 -2.406
C3 1.384 -0.824 -3.191
O4 2.155 -0.792 -4.384
C5 3.325 -1.441 -4.321
F6 3.156 -2.768 -4.214
F7 3.995 -1.199 -5.427
F8 4.068 -1.075 -3.274
O9 0.924 0.580 -1.235
N10 0.099 -0.540 -0.981
C11 -0.492 -0.397 0.138
O12 -0.316 0.643 0.957
C13 -1.166 0.726 2.054
C14 -2.536 0.560 1.921
C15 -3.339 0.690 3.051
C16 -2.773 0.995 4.283
C17 -1.397 1.174 4.389
C18 -0.583 1.038 3.271
H19 0.342 -0.891 -3.486
H20 1.615 -1.695 -2.583
H21 -1.162 -1.190 0.446
H22 -2.972 0.356 0.952
H23 -4.407 0.565 2.960
H24 -3.401 1.099 5.154
H25 -0.953 1.415 5.344
H26 0.487 1.169 3.327

Bonds of each atom but hydrogen, with their lengths:
O1: C2 1.190
C2: O1 1.190, C3 1.521, O9 1.365
C3: C2 1.521, O4 1.421, H19 1.085, H20 1.087
O4: C3 1.421, C5 1.339
C5: O4 1.339, F6 1.342, F7 1.316, F8 1.335
F6: C5 1.342
F7: C5 1.316
F8: C5 1.335
O9: C2 1.365, N10 1.414
N10: O9 1.414, C11 1.274
C11: N10 1.274, O12 1.335, H21 1.083
O12: C11 1.335, C13 1.390
C13: O12 1.390, C14 1.386, C18 1.385
C14: C13 1.386, C15 1.392, H22 1.082
C15: C14 1.392, C16 1.390, H23 1.079
C16: C15 1.390, C17 1.392, H24 1.079
C17: C16 1.392, C18 1.390, H25 1.080
C18: C13 1.385, C17 1.390, H26 1.079

Double bonds: O1=C2, N10=C11
Aromatic bonds: C13:C14, C13:C18, C14:C15, C15:C16, C16:C17, C17:C18

N10=C11 Z: O9 and O12 on the same side

SMILES: O=C(COC(F)(F)F)O/N=C\Oc1ccccc1